Electron affinities of radicals, computed (isolated molecules, 298.15 K, machine-learned potential, ±0.5 kcal/mol):

radical	anion	electron affinity (kcal/mol)
CN(C)C(C)([O])C#N	CN(C)C(C)([O-])C#N	69.2
COC(=O)C(C)([O])C#N	COC(=O)C(C)([O-])C#N	75.5
CCCC([O])(C#N)c1ccc(C#N)cc1	CCCC([O-])(C#N)c1ccc(C#N)cc1	81.7